Reaction energies (computed, isolated molecules, 298.15 K, ±0.5 kcal/mol)

reaction: type; ΔH (kcal/mol); ΔG (kcal/mol)
CN(C)C(Cl)Cl + chlorine, ClCl -> CN(C)C(Cl)(Cl)Cl + hydrogen chloride, Cl: chlorination of a saturated carbon; -21.6; -20.8
CN(C)C(Cl)Cl + water, O -> CN(C)C(O)Cl + hydrogen chloride, Cl: exchange of chlorine for hydroxyl; -3.8; -3.5